# Molecules in contact, computed (gas phase, best geometry found, against the relaxed molecules far apart, ±0.1 kcal/mol)

pair: energy gained on contact (kcal/mol) | closest contact
CSSCS with 2-pyridone, O=c1cccc[nH]1: 10.3 | H···O 2.25 Å
C/N=C/C(C)=O with benzene, c1ccccc1: 4.5 | H···H 2.89 Å
NCO[SiH2]CF with fluorobenzene, Fc1ccccc1: 4.4 | H···F 2.40 Å
C#C[C@@H](C)CN with fluorobenzene, Fc1ccccc1: 3.6 | H···F 2.56 Å
CS(=O)(=O)O with furan, c1ccoc1: 8.6 | H···O 1.78 Å
C[C@@H](N)C(=O)O with dimethyl ether, COC: 10.2 | H···O 1.71 Å